## Calculated bond dissociation enthalpies of C=Cc1cccc(NCC#N)c1 (gas phase, 298.15 K, from a machine-learned potential, ±0.5 kcal/mol)

| bond | radicals formed | bond dissociation enthalpy (kcal/mol) |
| --- | --- | --- |
| C-C | [CH]=C (vinyl radical) + N#CCNc1c[c]ccc1 | 116.1 |
| C-N | C=Cc1c[c]ccc1 + N#CC[NH] | 101.4 |
| C-N | C=Cc1cccc([NH])c1 + [CH2]C#N | 63.4 |
| C-C | [CH2]Nc1cccc(C=C)c1 + [C]#N | 108.8 |
| C-H | [CH]=Cc1cccc(NCC#N)c1 + [H] (hydrogen atom) | 110.9 |
| C-H | C=[C]c1cccc(NCC#N)c1 + [H] (hydrogen atom) | 103.3 |
| C-H | C=Cc1[c]ccc(NCC#N)c1 + [H] (hydrogen atom) | 113.4 |
| C-H | C=Cc1c[c]cc(NCC#N)c1 + [H] (hydrogen atom) | 112.8 |
| C-H | C=Cc1cc[c]c(NCC#N)c1 + [H] (hydrogen atom) | 113.0 |
| N-H | C=Cc1cccc([N]CC#N)c1 + [H] (hydrogen atom) | 88.9 |
| C-H | C=Cc1cccc(N[CH]C#N)c1 + [H] (hydrogen atom) | 81.7 |
| C-H | C=Cc1[c]c(NCC#N)ccc1 + [H] (hydrogen atom) | 112.0 |